**Conformers (computed, isolated molecules, atoms numbered as in the SMILES, hydrogens last, from a machine-learned potential, ±0.004 eV)**

CO[C@H]1CSC[C@@H](COc2ccncn2)C1:

| conformer | shape | energy above the lowest (eV) |
| --- | --- | --- |
| 1 | C1-O2-C3-C4 161°; C6-C7-C8-O9 -67°; C7-C8-O9-C10 -81°; C8-O9-C10-C11 179°; O2 on C3 axial; C8 on C7 axial | 0.000 |
| 2 | C1-O2-C3-C4 164°; C6-C7-C8-O9 -178°; C7-C8-O9-C10 82°; C8-O9-C10-C11 -180°; O2 on C3 axial; C8 on C7 axial | 0.002 |
| 3 | C1-O2-C3-C4 159°; C6-C7-C8-O9 178°; C7-C8-O9-C10 -169°; C8-O9-C10-C11 -7°; O2 on C3 axial; C8 on C7 axial | 0.090 |
| 4 | C1-O2-C3-C4 60°; C6-C7-C8-O9 -65°; C7-C8-O9-C10 179°; C8-O9-C10-C11 -179° | 0.105 |
| 5 | C1-O2-C3-C4 158°; C6-C7-C8-O9 -62°; C7-C8-O9-C10 -82°; C8-O9-C10-C11 180° | 0.128 |

CS(=O)(=O)[C@H]1CC[C@H]2CNCC[C@H]21:

| conformer | shape | energy above the lowest (eV) |
| --- | --- | --- |
| 1 | C1-S2-C5-C6 70°; C7 on C8 axial; C5 on C13 equatorial | 0.000 |
| 2 | C1-S2-C5-C6 -177°; C7 on C8 axial; C5 on C13 equatorial | 0.026 |
| 3 | C1-S2-C5-C6 -176°; C7 on C8 axial; C5 on C13 equatorial | 0.061 |
| 4 | C1-S2-C5-C6 -45°; C7 on C8 axial; C5 on C13 equatorial | 0.070 |
| 5 | C1-S2-C5-C6 -46°; C7 on C8 axial; C5 on C13 equatorial | 0.124 |

CS(=O)(=O)[C@H]1CC[C@@H]2CNCC[C@H]21:

| conformer | shape | energy above the lowest (eV) |
| --- | --- | --- |
| 1 | C1-S2-C5-C6 60°; C7 on C8 equatorial; C5 on C13 equatorial | 0.000 |
| 2 | C1-S2-C5-C6 167°; C7 on C8 equatorial; C5 on C13 equatorial | 0.020 |
| 3 | C1-S2-C5-C6 -64°; C7 on C8 equatorial; C5 on C13 equatorial | 0.048 |
| 4 | C1-S2-C5-C6 -63°; C7 on C8 equatorial; C5 on C13 equatorial | 0.094 |
| 5 | C1-S2-C5-C6 58° | 0.258 |

F[C@H](CCCl)c1ccncc1:

| conformer | shape | energy above the lowest (eV) |
| --- | --- | --- |
| 1 | F1-C2-C3-C4 61°; C2-C3-C4-Cl5 68°; F1-C2-C6-C7 19° | 0.000 |
| 2 | F1-C2-C3-C4 180°; C2-C3-C4-Cl5 -62°; F1-C2-C6-C7 -144° | 0.013 |
| 3 | F1-C2-C3-C4 -63°; C2-C3-C4-Cl5 180°; F1-C2-C6-C7 -173° | 0.048 |
| 4 | F1-C2-C3-C4 60°; C2-C3-C4-Cl5 178°; F1-C2-C6-C7 17° | 0.049 |
| 5 | F1-C2-C3-C4 176°; C2-C3-C4-Cl5 -176°; F1-C2-C6-C7 -140° | 0.088 |